**Conformers, computed (gas phase, atoms numbered as in the SMILES, hydrogens last, machine-learned potential, ±0.4 kJ/mol)**

C1CSCC[C@H]2CC[C@@H]2C1:

conformer: shape; energy above the lowest (kJ/mol)
1: differs in other angles; 0.00
2: differs in other angles; 6.52
3: differs in other angles; 7.17

CO[C@H]1CC[C@H](C(F)(F)F)C1:

conformer: shape | energy above the lowest (kJ/mol)
1: C1-O2-C3-C4 73°; C5-C6-C7-F8 -177° | 0.00
2: C1-O2-C3-C4 171°; C5-C6-C7-F8 64° | 0.28
3: C1-O2-C3-C4 171°; C5-C6-C7-F8 179° | 5.10
4: C1-O2-C3-C4 78°; C5-C6-C7-F8 -63° | 6.87
5: C1-O2-C3-C4 173°; C5-C6-C7-F8 -60° | 7.90

COC[Si](C)(C)n1ncc(CCO)c1O:

1: C1-O2-C3-Si4 180°; O2-C3-Si4-C5 63°; C3-Si4-N7-N8 -5°; C9-C10-C11-C12 -122°; C10-C11-C12-O13 -68°; hydrogen bond O15-H···O13 1.80 Å | 0.00
2: C1-O2-C3-Si4 179°; O2-C3-Si4-C5 67°; C3-Si4-N7-N8 -123°; C9-C10-C11-C12 -140°; C10-C11-C12-O13 -69°; hydrogen bond O15-H···O13 1.75 Å | 3.25
3: C1-O2-C3-Si4 177°; O2-C3-Si4-C5 176°; C3-Si4-N7-N8 123°; C9-C10-C11-C12 -139°; C10-C11-C12-O13 -69°; hydrogen bond O15-H···O13 1.75 Å | 6.10
4: C1-O2-C3-Si4 94°; O2-C3-Si4-C5 -177°; C3-Si4-N7-N8 -65°; C9-C10-C11-C12 122°; C10-C11-C12-O13 69°; hydrogen bond O15-H···O13 1.80 Å | 7.22
5: C1-O2-C3-Si4 -177°; O2-C3-Si4-C5 178°; C3-Si4-N7-N8 133°; C9-C10-C11-C12 -104°; C10-C11-C12-O13 -178°; hydrogen bond O15-H···O2 1.73 Å | 8.61

CCc1cocc1SC:

1: C1-C2-C3-C4 103°; C6-C7-S8-C9 100° | 0.00
2: C1-C2-C3-C4 3°; C6-C7-S8-C9 0° | 0.95
3: C1-C2-C3-C4 -107°; C6-C7-S8-C9 -3° | 1.06
4: C1-C2-C3-C4 109°; C6-C7-S8-C9 -85° | 1.61

C=C/C=C/S[C@H](C=C)C(F)F:

1: C1-C2-C3-C4 179°; C3-C4-S5-C6 -144°; C4-S5-C6-C7 -71°; S5-C6-C7-C8 113°; S5-C6-C9-F10 -177° | 0.00
2: C1-C2-C3-C4 -179°; C3-C4-S5-C6 141°; C4-S5-C6-C7 59°; S5-C6-C7-C8 -116°; S5-C6-C9-F10 -60° | 2.23
3: C1-C2-C3-C4 179°; C3-C4-S5-C6 -144°; C4-S5-C6-C7 -67°; S5-C6-C7-C8 115°; S5-C6-C9-F10 59° | 2.88
4: C1-C2-C3-C4 -180°; C3-C4-S5-C6 175°; C4-S5-C6-C7 -162°; S5-C6-C7-C8 119°; S5-C6-C9-F10 -65° | 3.76

C=C/C=C\S[C@H](C=C)C(F)F:

1: C1-C2-C3-C4 -176°; C3-C4-S5-C6 -155°; C4-S5-C6-C7 -69°; S5-C6-C7-C8 116°; S5-C6-C9-F10 66° | 0.00
2: C1-C2-C3-C4 174°; C3-C4-S5-C6 150°; C4-S5-C6-C7 58°; S5-C6-C7-C8 -117°; S5-C6-C9-F10 -61° | 2.50
3: C1-C2-C3-C4 175°; C3-C4-S5-C6 149°; C4-S5-C6-C7 64°; S5-C6-C7-C8 14°; S5-C6-C9-F10 -178° | 2.91
4: C1-C2-C3-C4 179°; C3-C4-S5-C6 177°; C4-S5-C6-C7 -154°; S5-C6-C7-C8 -116°; S5-C6-C9-F10 -61° | 4.45
5: C1-C2-C3-C4 -179°; C3-C4-S5-C6 -173°; C4-S5-C6-C7 -76°; S5-C6-C7-C8 -2°; S5-C6-C9-F10 -177° | 5.20